Computed acidities (gas phase, 298.15 K, ±1.9 kJ/mol)

C#CCN=CCC=C

| ion formed | atom | deprotonation enthalpy (kJ/mol) |
| --- | --- | --- |
| [C-]#CCN=CCC=C | C | 1555.9 |

CS(=O)(=O)COCO

| ion formed | atom | deprotonation enthalpy (kJ/mol) |
| --- | --- | --- |
| CS(=O)(=O)COC[O-] | O | 1455.9 |
| [CH2-]S(=O)(=O)COCO | C | 1498.5 |
| CS(=O)(=O)[CH-]OCO | C | 1511.9 |